## Computed reaction thermochemistry (isolated molecules, 298.15 K, from a machine-learned potential, ±0.6 kcal/mol)

reaction: heat of reaction (kcal/mol); ΔG (kcal/mol); log10 K
NC(=O)c1ncc(F)cn1 + C (methane) ⇌ Cc1ncc(F)cn1 + NC=O (formamide): 4.2; 1.3; -0.9
NC(=O)c1ncc(F)cn1 + O (water) ⇌ N (ammonia) + O=C(O)c1ncc(F)cn1: 4.2; 4.7; -3.4
NC(=O)c1ncc(F)cn1 + ClCl (chlorine) ⇌ NC(=O)c1ncc(F)c(Cl)n1 + Cl (hydrogen chloride): -28.4; -27.8; 20.4
NC(=O)c1ncc(F)cn1 + O[N+](=O)[O-] (nitric acid) ⇌ NC(=O)c1ncc(F)c([N+](=O)[O-])n1 + O (water): -20.3; -19.0; 13.9
C#CCPOc1ccccc1 + O[N+](=O)[O-] (nitric acid) ⇌ C#CCPOc1ccccc1[N+](=O)[O-] + O (water): -26.0; -25.0; 18.3
C#CCPOc1ccccc1 + ClCl (chlorine) ⇌ C#CCPOc1ccccc1Cl + Cl (hydrogen chloride): -27.8; -27.4; 20.1
C#CCPOc1ccccc1 + ClCl (chlorine) ⇌ C#CC(Cl)POc1ccccc1 + Cl (hydrogen chloride): -25.6; -25.1; 18.4
C#CCPOc1ccccc1 + [H][H] (hydrogen) ⇌ C=CCPOc1ccccc1: -40.3; -31.7; 23.3
CCc1ccc(C(C)C)s1 + ClCl (chlorine) ⇌ CCc1ccc(C(C)(C)Cl)s1 + Cl (hydrogen chloride): -31.3; -30.2; 22.1
CCc1ccc(C(C)C)s1 + C (methane) ⇌ CC (ethane) + Cc1ccc(C(C)C)s1: 2.7; 1.7; -1.2
CCc1ccc(C(C)C)s1 + O[N+](=O)[O-] (nitric acid) ⇌ CCc1sc(C(C)C)cc1[N+](=O)[O-] + O (water): -30.5; -28.5; 20.9
CCc1ccc(C(C)C)s1 + ClCl (chlorine) ⇌ CC(C)c1ccc(CCCl)s1 + Cl (hydrogen chloride): -28.8; -28.3; 20.8
FC(F)(F)C1COOC1 + ClCl (chlorine) ⇌ FC(F)(F)C1(Cl)COOC1 + Cl (hydrogen chloride): -24.7; -23.8; 17.4
FC(F)(F)C1COOC1 + C (methane) ⇌ CC1COOC1 + FC(F)F (fluoroform): 7.4; 5.5; -4.1
FC(F)(F)C1COOC1 + ClCl (chlorine) ⇌ FC(F)(F)C1COOC1Cl + Cl (hydrogen chloride): -30.1; -29.5; 21.7
O=C1CC(=O)N(F)C(=O)N1 + ClCl (chlorine) ⇌ O=C1NC(=O)N(F)C(=O)C1Cl + Cl (hydrogen chloride): -19.8; -19.0; 13.9
CC=C=Cc1cccs1 + O[N+](=O)[O-] (nitric acid) ⇌ CC=C=Cc1sccc1[N+](=O)[O-] + O (water): -28.6; -27.0; 19.8
CC=C=Cc1cccs1 + Cl (hydrogen chloride) ⇌ CC=CC(Cl)c1cccs1: -21.3; -10.3; 7.6
CC=C=Cc1cccs1 + ClCl (chlorine) ⇌ ClCC=C=Cc1cccs1 + Cl (hydrogen chloride): -27.1; -26.5; 19.4
CC=C=Cc1cccs1 + C (methane) ⇌ C=C=Cc1cccs1 + CC (ethane): 4.6; 4.1; -3.0
c1nsc2c1CCN2 + ClCl (chlorine) ⇌ Clc1nsc2c1CCN2 + Cl (hydrogen chloride): -29.9; -29.5; 21.6
c1nsc2c1CCN2 + ClCl (chlorine) ⇌ ClC1Cc2cnsc2N1 + Cl (hydrogen chloride): -33.3; -32.7; 24.0
c1nsc2c1CCN2 + ClCl (chlorine) ⇌ ClC1CNc2sncc21 + Cl (hydrogen chloride): -29.9; -29.4; 21.6
c1nsc2c1CCN2 + O[N+](=O)[O-] (nitric acid) ⇌ O=[N+]([O-])c1nsc2c1CCN2 + O (water): -27.9; -26.7; 19.6